## Geometry (computed, isolated molecules, Å, at the energy minimum)

### C=C[C@H]1CCC[C@H]1N, C7H13N

Rotational constants (GHz): 3.433, 1.537, 1.286

21
C=C[C@H]1CCC[C@H]1N C7H13N
C 0.4120 -0.3162 0.9515
H -0.0923 3.9378 -0.3636
H -1.5173 -0.2870 -1.7752
C -0.5255 2.9892 -0.0805
H 0.3352 -2.4278 -1.1603
H -1.4680 3.0117 0.4513
C 0.0719 1.8356 -0.3799
C -0.1779 -1.7161 0.8296
H 1.0076 1.8527 -0.9304
C -0.4580 0.4848 -0.0306
H 0.4923 -2.4813 1.2223
H 0.2320 -0.2659 -1.9334
C -0.5850 -0.4592 -1.2400
N 1.7982 -0.3385 0.4823
H -1.1007 -1.7597 1.4102
C -0.4740 -1.8907 -0.6712
H 0.3120 0.0811 1.9673
H -1.4375 0.6050 0.4420
H 2.2182 0.5769 0.5795
H 2.3428 -0.9682 1.0570
H -1.3860 -2.4644 -0.8278

### O=C(O)C[C@H](Cl)CCCO, C6H11ClO3

Rotational constants (GHz): 1.136, 0.886, 0.560

21
O=C(O)C[C@H](Cl)CCCO C6H11ClO3
C -1.2438 -1.5116 1.4770
O 1.6167 3.1801 -0.0372
O 0.0743 -1.2909 1.9488
H -1.3566 -0.1160 -1.6649
C 0.6423 -0.2566 -0.9442
H 1.6170 3.6026 0.8315
H -1.9175 -0.7379 1.8603
C -0.8623 -0.2764 -0.7060
H 0.2874 -0.3573 1.8459
H -1.1205 0.5741 -0.0685
C 1.2086 1.9167 0.1493
Cl 1.0251 -1.2246 -2.4106
H -2.3960 -1.7373 -0.2957
H -0.7811 -2.4116 -0.4254
C 1.1981 1.1401 -1.1382
H 2.2246 1.1043 -1.5043
H -1.5633 -2.4634 1.8987
C -1.3488 -1.5621 -0.0411
H 0.6230 1.6961 -1.8801
O 0.9102 1.4901 1.2392
H 1.1626 -0.7584 -0.1345

### CSCOC(=O)[C@H](N)O, C4H9NO3S

Rotational constants (GHz): 2.684, 0.771, 0.688

18
CSCOC(=O)[C@H](N)O C4H9NO3S
H 0.2092 1.9433 -1.8993
O 2.2377 -1.5674 1.7796
C 1.3302 -1.3787 0.7242
H 0.7744 2.4642 -0.2819
C 0.1575 1.7585 -0.8308
C 1.0633 0.1101 0.5646
S -1.5192 1.9322 -0.2393
H -0.3903 -1.7070 1.7426
O 1.1826 0.8904 1.4754
H -2.2023 1.2197 -2.4417
H 0.1748 -3.0171 0.9515
H -1.9366 -0.1637 -1.3415
H -3.3875 0.8416 -1.1802
C -2.3293 0.8460 -1.4279
H 1.7900 -1.7676 -0.1816
N 0.0470 -2.0169 0.8834
O 0.6606 0.4235 -0.6674
H 2.1380 -0.8110 2.3703

### CS(=O)(=O)C/C(CC#N)=N\O, C5H8N2O3S

Rotational constants (GHz): 1.298, 0.755, 0.565

19
CS(=O)(=O)C/C(CC#N)=N\O C5H8N2O3S
H -1.0874 1.5077 -1.3090
C -0.0898 -0.9986 -0.1256
N 0.7606 -3.0528 2.4971
N -0.3990 -1.3178 -1.3242
O -0.8685 1.3954 1.4810
H 1.7022 0.1281 -0.5273
H 0.0532 -0.9863 -3.0944
H -1.6002 -2.3597 0.5005
C 0.0240 -2.4694 1.8244
H -1.3838 -0.9531 1.5647
H 0.5028 2.2742 -1.6214
H -0.7632 3.1674 -0.7258
O 1.3408 2.4458 1.0415
H 1.4477 -0.2837 1.1854
C -0.3318 2.1904 -0.9324
C -0.8681 -1.6976 0.9566
O 0.3414 -0.5962 -2.2654
S 0.2617 1.6069 0.6215
C 0.9573 -0.0008 0.2527

### C=C[C@H](CO)O/C=C\c1ccncc1, C11H13NO2

Rotational constants (GHz): 1.275, 0.345, 0.320

27
C=C[C@H](CO)O/C=C\c1ccncc1 C11H13NO2
H 1.5993 1.9643 -1.6506
H -3.1650 0.0153 -2.2330
C -1.2184 -3.0404 -1.1530
H 2.0975 -0.8091 1.0546
H -0.3149 1.3975 3.7894
N -3.0786 -2.0351 -2.2932
C 1.5940 1.5897 0.8817
H -0.7067 -3.9509 -0.8716
H 1.6695 2.4706 2.8861
C 1.0898 1.7853 2.2782
C -1.4367 -0.6721 -1.1702
C -2.3817 -3.1066 -1.9041
H -0.5858 0.5112 2.1882
C -2.5939 -0.8487 -1.9174
C 1.4563 2.8526 0.0520
H 1.9784 3.6694 0.5462
C 0.5160 -1.7568 0.0267
C 0.0034 1.2003 2.7767
H 0.3949 3.1103 -0.0115
O 0.8559 0.5907 0.1771
H -1.1135 0.3217 -0.9074
H -2.7765 -4.0669 -2.2102
H 2.6505 1.2997 0.8937
O 2.0352 2.7067 -1.2245
H 0.9390 -2.7130 0.3025
C 1.2010 -0.6891 0.4582
C -0.7093 -1.7969 -0.7646

### C[Si](C)(C)NC(=O)NC=O, C5H12N2O2Si

Rotational constants (GHz): 1.737, 0.720, 0.606

22
C[Si](C)(C)NC(=O)NC=O C5H12N2O2Si
N 0.2656 -0.6284 -0.1963
H 2.5493 -3.7865 -0.8441
H -1.4270 0.1647 2.3833
C -2.3417 0.3895 -0.7243
H -3.0421 1.2202 -0.6288
O 0.6840 -3.1307 -1.2719
C -0.9444 1.0321 1.9322
H 1.0601 2.4495 -0.2391
O 2.1189 0.1191 0.8999
H -0.5285 3.1800 -0.4967
C 0.0728 2.2860 -0.6697
H -2.2042 0.1934 -1.7883
H -1.5622 1.9073 2.1395
H 3.1558 -1.9474 0.3050
H 0.1835 2.1576 -1.7468
H -2.8063 -0.4885 -0.2740
H -0.0593 -1.4326 -0.7210
N 2.2180 -1.9264 -0.0597
H 0.0233 1.1753 2.4118
C 1.7809 -3.0070 -0.7687
C 1.5313 -0.7279 0.2542
Si -0.7277 0.8006 0.1036